## Heats of reaction (computed, isolated molecules, 298.15 K, ±3 kJ/mol)

reaction: type; ΔH (kJ/mol)
CC(C)(C)CC=CCN + BrBr → CC(C)(C)CC(Br)C(Br)CN: addition of bromine to the C=C bond; -116.5
CC(C)(C)CC=CCN + Br → CC(C)(C)CCC(Br)CN: addition of hydrogen bromide to the C=C bond; -75.8
CC(C)(C)CC=CCN + ClCl → CC(C)(C)C(Cl)C=CCN + Cl: chlorination of a saturated carbon; -127.7
CC(C)(C)CC=CCN + C=CC=C → CC(C)(C)CC1CC=CCC1CN: Diels-Alder reaction with 1,3-butadiene; -150.7
C1=C(C2CO2)C1 + O → OC1CC1C1CO1: addition of water to the C=C bond; -139.2
C1=C(C2CO2)C1 + Cl → ClC1CC1C1CO1: addition of hydrogen chloride to the C=C bond; -159.5
C1=C(C2CO2)C1 + Br → BrC1CC1C1CO1: addition of hydrogen bromide to the C=C bond; -166.6
C1=C(C2CO2)C1 + BrBr → BrC1CC1(Br)C1CO1: addition of bromine to the C=C bond; -204.9
COCCC(=S)OCO + ClCl → OCOC(=S)CCOCCl + Cl: chlorination of a saturated carbon; -130.9
COCCC(=S)OCO + C → CCC(=S)OCO + COC: exchange of groups with methane; 22.2
COCCC(=S)OCO → COCCC(=S)OC=O + [H][H]: loss of hydrogen from the alcohol; 67.7
COCCC(=S)OCO + C → CCCOC + OCOC=S: exchange of groups with methane; 37.4
NC(=O)Oc1ncno1 + O → N + O=C(O)Oc1ncno1: hydrolysis of the C(=O)-N bond; 21.3
NC(=O)Oc1ncno1 + O → NC(=O)O + Oc1ncno1: hydrolysis of the C(=O)-O bond; -32.9
NC(=O)Oc1ncno1 + ClCl → NC(=O)Oc1nc(Cl)no1 + Cl: chlorination of the aromatic ring; -105.7
NC(=O)Oc1ncno1 + O[N+](=O)[O-] → NC(=O)Oc1nc([N+](=O)[O-])no1 + O: nitration of the aromatic ring with nitric acid; -71.0
NC1CCCNC1 + ClCl → NC1CNCC(Cl)C1 + Cl: chlorination of a saturated carbon; -134.9
NC1CCCNC1 + ClCl → NC1CNCCC1Cl + Cl: chlorination of a saturated carbon; -132.1
C#CC(N)(C#N)CO + O → C#CC(N)(CO)C(N)=O: addition of water to the C≡N bond; -99.5
C#CC(N)(C#N)CO + C → C#CC + N#CC(N)CO: exchange of groups with methane; -5.8
C#CC(N)(C#N)CO → C#CC(N)(C#N)C=O + [H][H]: loss of hydrogen from the alcohol; 98.7
C#CC(N)(C#N)CO + ClCl → C#CC(N)(C#N)C(O)Cl + Cl: chlorination of a saturated carbon; -132.3